Conformers, computed (isolated molecules, atoms numbered as in the SMILES, hydrogens last, ±0.4 kJ/mol)

OB(O)c1ccncn1:

conformer: shape, energy above the lowest (kJ/mol)
1: H10-O1-B2-O3 0°; O1-B2-O3-H11 -180°; O1-B2-C4-C5 0°; hydrogen bond O3-H···N9 2.25 Å, 0.00
2: H10-O1-B2-O3 180°; O1-B2-O3-H11 180°; O1-B2-C4-C5 1°; hydrogen bond O3-H···N9 2.21 Å, 15.51
3: H10-O1-B2-O3 -180°; O1-B2-O3-H11 0°; O1-B2-C4-C5 -1°, 31.89

14
OB(O)c1ccncn1 conformer 1, 0.00 kJ/mol
O 0.330 -0.373 2.662
B 0.784 -0.717 1.430
O 1.811 -1.581 1.262
C 0.097 -0.090 0.156
C -0.963 0.807 0.189
C -1.451 1.267 -1.027
N -0.939 0.876 -2.195
C 0.075 0.013 -2.125
N 0.622 -0.490 -1.021
H 0.816 -0.812 3.363
H 1.978 -1.688 0.318
H -1.385 1.129 1.129
H -2.273 1.970 -1.074
H 0.497 -0.311 -3.066

14
OB(O)c1ccncn1 conformer 2, 15.51 kJ/mol
O 2.363 -1.066 1.200
B 1.843 -0.080 0.425
O 2.674 0.868 -0.048
C 0.304 0.026 0.040
C -0.702 -0.845 0.444
C -1.996 -0.592 0.010
N -2.294 0.447 -0.769
C -1.267 1.230 -1.107
N 0.004 1.079 -0.749
H 1.721 -1.704 1.505
H 2.165 1.492 -0.579
H -0.499 -1.699 1.076
H -2.820 -1.235 0.291
H -1.496 2.077 -1.739

14
OB(O)c1ccncn1 conformer 3, 31.89 kJ/mol
O -0.462 1.504 -2.178
B -1.026 0.599 -1.324
O -2.301 0.212 -1.537
C -0.239 -0.017 -0.095
C 1.084 0.308 0.196
C 1.684 -0.300 1.290
N 1.035 -1.171 2.060
C -0.230 -1.417 1.706
N -0.900 -0.897 0.684
H 0.443 1.736 -1.976
H -2.678 0.643 -2.307
H 1.650 1.010 -0.402
H 2.710 -0.085 1.559
H -0.769 -2.123 2.324

OB(O)c1nccc(-c2ccncc2)n1:

1: H16-O1-B2-O3 179°; O1-B2-O3-H17 -180°; O1-B2-C4-N5 179°; C7-C8-C9-C10 155°, 0.00
2: H16-O1-B2-O3 0°; O1-B2-O3-H17 179°; O1-B2-C4-N5 -178°; C7-C8-C9-C10 162°; hydrogen bond O3-H···N5 2.23 Å, 6.24
3: H16-O1-B2-O3 180°; O1-B2-O3-H17 0°; O1-B2-C4-N5 178°; C7-C8-C9-C10 153°; hydrogen bond O1-H···N15 2.23 Å, 9.31

OB(O)c1nccc([C@@H]2CO2)n1:

1: H13-O1-B2-O3 -180°; O1-B2-O3-H14 180°; O1-B2-C4-N5 0°; C7-C8-C9-C10 56°, 0.00
2: H13-O1-B2-O3 180°; O1-B2-O3-H14 0°; O1-B2-C4-N5 0°; C7-C8-C9-C10 54°; hydrogen bond O1-H···N5 2.22 Å, 7.96
3: H13-O1-B2-O3 180°; O1-B2-O3-H14 0°; O1-B2-C4-N5 180°; C7-C8-C9-C10 55°; hydrogen bond O1-H···N12 2.23 Å, 9.90

19
OB(O)c1nccc([C@@H]2CO2)n1 conformer 1, 0.00 kJ/mol
O 0.192 0.193 4.045
B -0.417 0.569 2.901
O -1.544 1.313 2.939
C 0.195 0.132 1.502
N 1.310 -0.612 1.525
C 1.815 -0.970 0.342
C 1.226 -0.605 -0.857
C 0.070 0.163 -0.778
C -0.662 0.601 -1.991
C -1.128 -0.390 -2.969
O 0.015 0.421 -3.231
N -0.445 0.539 0.394
H 0.974 -0.327 3.835
H -1.841 1.493 2.042
H 2.720 -1.563 0.360
H 1.642 -0.881 -1.814
H -1.210 1.528 -1.886
H -0.914 -1.436 -2.788
H -1.998 -0.168 -3.571

19
OB(O)c1nccc([C@@H]2CO2)n1 conformer 2, 7.96 kJ/mol
O 0.505 -1.683 3.518
B 0.834 -1.714 2.203
O 1.752 -2.584 1.724
C 0.109 -0.694 1.229
N -0.773 0.118 1.838
C -1.419 0.996 1.067
C -1.198 1.083 -0.296
C -0.260 0.205 -0.831
C 0.085 0.217 -2.274
C 0.514 1.463 -2.919
O -0.797 0.943 -3.127
N 0.388 -0.686 -0.081
H -0.161 -0.999 3.657
H 2.109 -3.138 2.420
H -2.135 1.640 1.560
H -1.731 1.779 -0.926
H 0.447 -0.726 -2.662
H 0.558 2.366 -2.323
H 1.171 1.414 -3.776

19
OB(O)c1nccc([C@@H]2CO2)n1 conformer 3, 9.90 kJ/mol
O -0.613 -1.073 -3.167
B -1.508 -1.236 -2.160
O -2.666 -1.907 -2.348
C -1.159 -0.615 -0.743
N -2.008 -0.739 0.284
C -1.633 -0.178 1.436
C -0.430 0.493 1.587
C 0.387 0.565 0.467
C 1.710 1.235 0.501
C 2.716 0.836 1.492
O 1.976 2.046 1.641
N 0.027 0.023 -0.696
H 0.141 -0.570 -2.839
H -2.748 -2.226 -3.249
H -2.325 -0.271 2.263
H -0.139 0.957 2.518
H 2.043 1.638 -0.447
H 3.765 0.964 1.261
H 2.465 0.057 2.201

OB(O)c1nccc(Cc2ccccc2)n1:

1: H17-O1-B2-O3 -180°; O1-B2-O3-H18 180°; O1-B2-C4-N5 180°; C7-C8-C9-C10 4°; C8-C9-C10-C11 -92°, 0.00
2: H17-O1-B2-O3 180°; O1-B2-O3-H18 180°; O1-B2-C4-N5 -180°; C7-C8-C9-C10 37°; C8-C9-C10-C11 -105°, 1.26
3: H17-O1-B2-O3 -180°; O1-B2-O3-H18 180°; O1-B2-C4-N5 0°; C7-C8-C9-C10 89°; C8-C9-C10-C11 -100°, 1.91

OCCc1ccnc(CF)n1:

1: H12-O1-C2-C3 62°; O1-C2-C3-C4 -70°; C2-C3-C4-C5 -153°; N7-C8-C9-F10 -179°; hydrogen bond O1-H···N11 2.08 Å, 0.00
2: H12-O1-C2-C3 -171°; O1-C2-C3-C4 65°; C2-C3-C4-C5 -104°; N7-C8-C9-F10 108°, 10.08
3: H12-O1-C2-C3 -72°; O1-C2-C3-C4 -179°; C2-C3-C4-C5 103°; N7-C8-C9-F10 -103°, 13.84
4: H12-O1-C2-C3 175°; O1-C2-C3-C4 -179°; C2-C3-C4-C5 -112°; N7-C8-C9-F10 -99°, 14.58

OCCc1nccc(-c2ccccc2)n1:

1: H16-O1-C2-C3 -60°; O1-C2-C3-C4 68°; C2-C3-C4-N5 -23°; C7-C8-C9-C10 20°; hydrogen bond O1-H···N5 2.07 Å, 0.00
2: H16-O1-C2-C3 -52°; O1-C2-C3-C4 70°; C2-C3-C4-N5 137°; C7-C8-C9-C10 -26°; hydrogen bond O1-H···N15 2.03 Å, 0.52